Conformers, computed (isolated molecules, atoms numbered as in the SMILES, hydrogens last, ±0.1 kcal/mol)

**Nc1ccc(CCCS)cc1**

conformer: shape | energy above the lowest (kcal/mol)
1: H12-N1-C2-C3 27°; C4-C5-C6-C7 77°; C5-C6-C7-C8 59°; C6-C7-C8-S9 62°; C7-C8-S9-H22 63° | 0.00
2: H12-N1-C2-C3 -155°; C4-C5-C6-C7 -111°; C5-C6-C7-C8 58°; C6-C7-C8-S9 66°; C7-C8-S9-H22 -78° | 0.31
3: H12-N1-C2-C3 -26°; C4-C5-C6-C7 108°; C5-C6-C7-C8 -61°; C6-C7-C8-S9 178°; C7-C8-S9-H22 61° | 0.57
4: H12-N1-C2-C3 156°; C4-C5-C6-C7 101°; C5-C6-C7-C8 -59°; C6-C7-C8-S9 -64°; C7-C8-S9-H22 -177° | 0.65
5: H12-N1-C2-C3 27°; C4-C5-C6-C7 106°; C5-C6-C7-C8 -63°; C6-C7-C8-S9 -178°; C7-C8-S9-H22 -64° | 0.67

**Nc1ccc(CCCc2ccco2)cc1**

1: H16-N1-C2-C3 28°; C4-C5-C6-C7 112°; C5-C6-C7-C8 -60°; C6-C7-C8-C9 -60°; C7-C8-C9-C10 121° | 0.00
2: H16-N1-C2-C3 27°; C4-C5-C6-C7 72°; C5-C6-C7-C8 62°; C6-C7-C8-C9 179°; C7-C8-C9-C10 113° | 0.87
3: H16-N1-C2-C3 28°; C4-C5-C6-C7 91°; C5-C6-C7-C8 -179°; C6-C7-C8-C9 -62°; C7-C8-C9-C10 117° | 0.88
4: H16-N1-C2-C3 156°; C4-C5-C6-C7 -73°; C5-C6-C7-C8 -60°; C6-C7-C8-C9 -177°; C7-C8-C9-C10 -111° | 0.94
5: H16-N1-C2-C3 155°; C4-C5-C6-C7 78°; C5-C6-C7-C8 67°; C6-C7-C8-C9 65°; C7-C8-C9-C10 87° | 1.02

**O=C(CCCF)OO**

1: O1-C2-C3-C4 -21°; C2-C3-C4-C5 -69°; C3-C4-C5-F6 -60°; O1-C2-O7-O8 -2°; C2-O7-O8-H15 1°; hydrogen bond O8-H···O1 1.84 Å | 0.00
2: O1-C2-C3-C4 34°; C2-C3-C4-C5 -174°; C3-C4-C5-F6 -60°; O1-C2-O7-O8 2°; C2-O7-O8-H15 -2°; hydrogen bond O8-H···O1 1.84 Å | 0.46
3: O1-C2-C3-C4 15°; C2-C3-C4-C5 -178°; C3-C4-C5-F6 -61°; O1-C2-O7-O8 1°; C2-O7-O8-H15 -2°; hydrogen bond O8-H···O1 1.84 Å | 0.50
4: O1-C2-C3-C4 -26°; C2-C3-C4-C5 -68°; C3-C4-C5-F6 -177°; O1-C2-O7-O8 -1°; C2-O7-O8-H15 1°; hydrogen bond O8-H···O1 1.85 Å | 1.28
5: O1-C2-C3-C4 -8°; C2-C3-C4-C5 -179°; C3-C4-C5-F6 180°; O1-C2-O7-O8 -1°; C2-O7-O8-H15 1°; hydrogen bond O8-H···O1 1.85 Å | 1.68

**O=C(O)CCCC(=O)OO**

1: O1-C2-O3-H11 0°; O1-C2-C4-C5 -6°; C2-C4-C5-C6 -68°; C4-C5-C6-C7 -174°; C5-C6-C7-O8 27°; hydrogen bond O10-H···O8 1.84 Å | 0.00
2: O1-C2-O3-H11 0°; O1-C2-C4-C5 4°; C2-C4-C5-C6 68°; C4-C5-C6-C7 -180°; C5-C6-C7-O8 20°; hydrogen bond O10-H···O8 1.84 Å | 0.04
3: O1-C2-O3-H11 0°; O1-C2-C4-C5 3°; C2-C4-C5-C6 -177°; C4-C5-C6-C7 -65°; C5-C6-C7-O8 -26°; hydrogen bond O10-H···O8 1.84 Å | 0.13
4: O1-C2-O3-H11 0°; O1-C2-C4-C5 -81°; C2-C4-C5-C6 63°; C4-C5-C6-C7 67°; C5-C6-C7-O8 12°; hydrogen bond O10-H···O8 1.84 Å | 0.78

**O=C(O)CCCCC1CC1**

1: O1-C2-O3-H11 1°; O1-C2-C4-C5 16°; C2-C4-C5-C6 70°; C4-C5-C6-C7 -179°; C5-C6-C7-C8 -179° | 0.00
2: O1-C2-O3-H11 1°; O1-C2-C4-C5 14°; C2-C4-C5-C6 70°; C4-C5-C6-C7 -177°; C5-C6-C7-C8 -64° | 0.41
3: O1-C2-O3-H11 0°; O1-C2-C4-C5 109°; C2-C4-C5-C6 -53°; C4-C5-C6-C7 -59°; C5-C6-C7-C8 -179° | 0.47
4: O1-C2-O3-H11 1°; O1-C2-C4-C5 18°; C2-C4-C5-C6 66°; C4-C5-C6-C7 62°; C5-C6-C7-C8 175° | 0.76
5: O1-C2-O3-H11 1°; O1-C2-C4-C5 -97°; C2-C4-C5-C6 178°; C4-C5-C6-C7 -179°; C5-C6-C7-C8 180° | 0.87

**O=C(O)CCCCCCO**

1: O1-C2-O3-H11 -18°; O1-C2-C4-C5 129°; C2-C4-C5-C6 -67°; C4-C5-C6-C7 66°; C5-C6-C7-C8 65°; hydrogen bond O3-H···O10 2.04 Å | 0.00
2: O1-C2-O3-H11 -11°; O1-C2-C4-C5 34°; C2-C4-C5-C6 75°; C4-C5-C6-C7 -66°; C5-C6-C7-C8 95°; hydrogen bond O10-H···O1 2.15 Å | 0.54
3: O1-C2-O3-H11 0°; O1-C2-C4-C5 0°; C2-C4-C5-C6 -179°; C4-C5-C6-C7 -180°; C5-C6-C7-C8 180° | 0.64
4: O1-C2-O3-H11 -1°; O1-C2-C4-C5 -17°; C2-C4-C5-C6 -67°; C4-C5-C6-C7 -62°; C5-C6-C7-C8 -174° | 0.73
5: O1-C2-O3-H11 1°; O1-C2-C4-C5 13°; C2-C4-C5-C6 71°; C4-C5-C6-C7 -175°; C5-C6-C7-C8 -64° | 0.85